Reaction enthalpies from bond strengths (computed, gas phase, 298.15 K, bond dissociation enthalpies in kJ/mol, machine-learned potential, ±2 kJ/mol):

CP(C)CC(N)=S + CCl -> C + CP(CCl)CC(N)=S
Broken: H-C in CP(C)CC(N)=S 403.4, C-Cl in CCl 349.7
Formed: H-C in C 438.0, C-Cl in CP(CCl)CC(N)=S 328.4
ΔH = 753.1 - 766.4 = -13.3 kJ/mol